**Computed geometry (isolated molecules, Å, at the energy minimum)**

**C#CC[C@@H](Br)Cc1ccccc1, C11H11Br**

23
C#CC[C@@H](Br)Cc1ccccc1
C -1.581 3.173 0.811
C -1.479 2.347 -0.060
C -1.338 1.339 -1.108
C 0.092 1.178 -1.613
Br 0.642 2.798 -2.564
C 1.110 0.870 -0.523
C 0.794 -0.440 0.149
C 0.154 -0.476 1.388
C -0.169 -1.690 1.984
C 0.141 -2.886 1.346
C 0.779 -2.861 0.109
C 1.102 -1.646 -0.483
H -1.683 3.911 1.567
H -1.660 0.371 -0.716
H -1.990 1.588 -1.944
H 0.108 0.403 -2.376
H 1.106 1.683 0.203
H 2.101 0.833 -0.975
H -0.095 0.455 1.882
H -0.663 -1.702 2.945
H -0.108 -3.830 1.809
H 1.028 -3.787 -0.390
H 1.608 -1.632 -1.440

Rotational constants (GHz): 1.320, 0.364, 0.305

**C#CC[C@@H](Br)Cc1cccs1, C9H9BrS**

20
C#CC[C@@H](Br)Cc1cccs1
C 1.573 1.255 2.559
C 1.673 0.471 1.650
C 1.772 -0.476 0.543
C 0.711 -1.571 0.583
Br 1.032 -2.752 2.107
C -0.719 -1.046 0.662
C -1.053 -0.192 -0.521
C -1.063 1.173 -0.600
C -1.365 1.654 -1.904
C -1.572 0.643 -2.797
S -1.408 -0.892 -2.054
H 1.503 1.940 3.368
H 2.761 -0.932 0.536
H 1.650 0.065 -0.399
H 0.834 -2.213 -0.286
H -1.401 -1.893 0.737
H -0.826 -0.453 1.570
H -0.853 1.804 0.251
H -1.428 2.699 -2.165
H -1.822 0.716 -3.841

Rotational constants (GHz): 1.275, 0.385, 0.316

**C#CC[C@@H](Br)OC(C)=O, C6H7BrO2**

16
C#CC[C@@H](Br)OC(C)=O
C -0.944 -1.531 2.496
C -0.225 -1.698 1.545
C 0.663 -1.862 0.395
C 1.102 -0.512 -0.135
Br 2.411 -0.772 -1.564
O -0.022 0.150 -0.640
C 0.038 1.516 -0.646
C -1.208 2.082 -1.248
O 0.974 2.132 -0.223
H -1.578 -1.393 3.336
H 0.160 -2.409 -0.402
H 1.548 -2.428 0.682
H 1.608 0.099 0.605
H -1.256 1.797 -2.297
H -2.080 1.667 -0.750
H -1.192 3.162 -1.156

Rotational constants (GHz): 1.171, 0.897, 0.561

**C#CC[C@@H](Br)[S@@](C)=O, C5H7BrOS**

15
C#CC[C@@H](Br)[S@@](C)=O
C -2.451 -0.773 2.287
C -1.499 -0.405 1.648
C -0.350 0.014 0.852
C -0.300 -0.709 -0.484
Br -1.656 -0.109 -1.723
S 1.335 -0.618 -1.297
C 1.504 1.169 -1.384
O 2.290 -1.073 -0.258
H -3.287 -1.095 2.857
H 0.577 -0.228 1.379
H -0.384 1.091 0.695
H -0.462 -1.776 -0.353
H 1.576 1.564 -0.374
H 2.436 1.347 -1.914
H 0.671 1.601 -1.933

Rotational constants (GHz): 1.344, 0.947, 0.629

**C#CC[C@@H](Br)[S@](C)=O, C5H7BrOS**

15
C#CC[C@@H](Br)[S@](C)=O
C -1.202 1.997 2.680
C -0.677 1.760 1.622
C -0.041 1.441 0.349
C -0.257 -0.012 -0.046
Br -2.111 -0.376 -0.461
S 0.748 -0.363 -1.531
C 0.608 -2.151 -1.458
O 2.138 -0.041 -1.132
H -1.662 2.215 3.611
H -0.422 2.093 -0.439
H 1.037 1.598 0.418
H 0.041 -0.693 0.750
H -0.430 -2.452 -1.569
H 1.203 -2.532 -2.284
H 1.027 -2.485 -0.511

Rotational constants (GHz): 1.435, 0.929, 0.608